Isomers, calculated (gas phase, 298.15 K, from a machine-learned potential, ±0.2 kcal/mol)

C11H15N5O

isomer	ΔH relative to the lowest isomer listed (kcal/mol)
NC[C@H]1c2c[nH]nc2C[C@H]1[C@@H](O)n1cccn1	0.0
NC[C@H]1c2c[nH]nc2C[C@@H]1[C@@H](O)n1cccn1	0.4
NC[C@H]1c2c[nH]nc2C[C@@H]1[C@H](O)n1cccn1	1.0
NC[C@H]1c2c[nH]nc2C[C@H]1[C@H](O)n1cccn1	1.4

C5H7ClF2O

isomer	ΔH relative to the lowest isomer listed (kcal/mol)
FC(F)[C@H](Cl)C[C@@H]1CO1	0.0
FC(F)[C@H](Cl)C[C@H]1CO1	0.4